A relaxed molecule, computed positions (nm). Atoms in the order of the SMILES, hydrogens last

**C=C[C@@H](CN)CCOC**

Bonds of each atom but hydrogen, with their lengths:
C1: C2 0.1333, H10 0.1080, H11 0.1082
C2: C1 0.1333, C3 0.1498, H12 0.1088
C3: C2 0.1498, C4 0.1527, C6 0.1530, H13 0.1090
C4: C3 0.1527, N5 0.1457, H14 0.1091, H15 0.1101
N5: C4 0.1457, H16 0.1011, H17 0.1013
C6: C3 0.1530, C7 0.1513, H18 0.1092, H19 0.1094
C7: C6 0.1513, O8 0.1411, H20 0.1097, H21 0.1097
O8: C7 0.1411, C9 0.1407
C9: O8 0.1407, H22 0.1094, H23 0.1086, H24 0.1095

Angles: C1–C2–C3 125°, C2–C3–C4 110°, C2–C3–C6 111°, C4–C3–C6 110°, C3–C4–N5 110°, C3–C6–C7 113°, C6–C7–O8 108°, C7–O8–C9 112°

C3 [C@@H]: H13, C4, C6 clockwise seen from C2

Positions:
C1 -0.1273 0.1077 0.1700
C2 -0.0507 0.1332 0.0639
C3 -0.0401 0.0455 -0.0571
C4 -0.0945 0.1184 -0.1797
N5 -0.2370 0.1447 -0.1643
C6 0.1049 0.0031 -0.0813
C7 0.1611 -0.0828 0.0298
O8 0.0859 -0.2020 0.0366
C9 0.1290 -0.2844 0.1422
H10 -0.1317 0.1752 0.2542
H11 -0.1872 0.0177 0.1745
H12 0.0088 0.2243 0.0620
H13 -0.1008 -0.0437 -0.0413
H14 -0.0809 0.0546 -0.2672
H15 -0.0342 0.2090 -0.1962
H16 -0.2726 0.1969 -0.2432
H17 -0.2531 0.2009 -0.0816
H18 0.1111 -0.0527 -0.1750
H19 0.1681 0.0918 -0.0920
H20 0.2665 -0.1063 0.0104
H21 0.1556 -0.0301 0.1259
H22 0.1176 -0.2340 0.2386
H23 0.0674 -0.3738 0.1410
H24 0.2340 -0.3129 0.1299